Bond lengths and angles (computed, isolated molecules, atoms numbered as in the SMILES, hydrogens last)

CC(C)(C)[C@H]1CNC(=O)C1:

bond: length (Å)
C1-C2: 1.529
C2-C3: 1.528
C2-C4: 1.528
C2-C5: 1.537
C5-C6: 1.540
C6-N7: 1.449
N7-C8: 1.363
C8=O9: 1.213
C8-C10: 1.519
C10-C5: 1.531
C1-H11: 1.091
C1-H12: 1.091
C1-H13: 1.091
C3-H14: 1.091
C3-H15: 1.090
C3-H16: 1.091
C4-H17: 1.089
C4-H18: 1.091
C4-H19: 1.090
C5-H20: 1.094
C6-H21: 1.089
C6-H22: 1.093
N7-H23: 1.005
C10-H24: 1.086
C10-H25: 1.091

angle: value (degrees)
C1-C2-C3: 109.0
C1-C2-C4: 108.9
C1-C2-C5: 108.7
C3-C2-C4: 108.8
C3-C2-C5: 108.4
C4-C2-C5: 112.9
C2-C5-C6: 115.6
C2-C5-C10: 116.9
C6-C5-C10: 103.4
C5-C6-N7: 102.4
C6-N7-C8: 114.5
N7-C8-O9: 125.9
N7-C8-C10: 106.8
O9-C8-C10: 127.3

CC(=O)Nc1nc(C)co1:

bond: length (Å)
C1-C2: 1.497
C2=O3: 1.211
C2-N4: 1.391
N4-C5: 1.371
C5:N6: 1.290
N6:C7: 1.402
C7-C8: 1.484
C7:C9: 1.346
C9:O10: 1.383
O10:C5: 1.346
C1-H11: 1.084
C1-H12: 1.088
C1-H13: 1.088
N4-H14: 1.007
C8-H15: 1.089
C8-H16: 1.087
C8-H17: 1.089
C9-H18: 1.072

angle: value (degrees)
C1-C2-O3: 124.0
C1-C2-N4: 117.9
O3-C2-N4: 118.2
C2-N4-C5: 129.7
N4-C5-N6: 130.3
N4-C5-O10: 114.0
N6-C5-O10: 115.7
C5-N6-C7: 103.7
N6-C7-C8: 121.1
N6-C7-C9: 108.9
C8-C7-C9: 130.0
C7-C9-O10: 108.2
C9-O10-C5: 103.5